Calculated enthalpies of homolysis (gas phase, 298.15 K, some bonds left out, from a machine-learned potential, ±0.02 eV):

C=CC=COC(C=C)S(C)(=O)=O

bond,radicals formed,enthalpy of homolysis (eV)
C-O,C=CC=C[O] + C=C[CH]S(C)(=O)=O,1.788
C-S,C=C[CH]OC=CC=C + C[S](=O)=O,2.287
C-S,C=CC=COC(C=C)[S](=O)=O + [CH3] (methyl radical),3.076
C-H,C=CC=CO[C](C=C)S(C)(=O)=O + [H] (hydrogen atom),3.690
C-C,C=CC=CO[CH]S(C)(=O)=O + [CH]=C (vinyl radical),4.315
C-H,C=[C]C=COC(C=C)S(C)(=O)=O + [H] (hydrogen atom),4.375
C-H,C=C[C]=COC(C=C)S(C)(=O)=O + [H] (hydrogen atom),4.497
C-H,[CH2]S(=O)(=O)C(C=C)OC=CC=C + [H] (hydrogen atom),4.555
C-H,C=CC=[C]OC(C=C)S(C)(=O)=O + [H] (hydrogen atom),4.810
C-H,C=[C]C(OC=CC=C)S(C)(=O)=O + [H] (hydrogen atom),4.851
C-H,[CH]=CC=COC(C=C)S(C)(=O)=O + [H] (hydrogen atom),4.867
C-H,[CH]=CC(OC=CC=C)S(C)(=O)=O + [H] (hydrogen atom),4.877
C-C,[CH]=C (vinyl radical) + [CH]=COC(C=C)S(C)(=O)=O,5.153

O=C(O)c1nc(C2CC2)co1

bond,radicals formed,enthalpy of homolysis (eV)
C-H,O=C(O)c1nc([C]2CC2)co1 + [H] (hydrogen atom),4.359
C-C,O=[C]O + [c]1nc(C2CC2)co1,4.661
C-O,O=[C]c1nc(C2CC2)co1 + [OH] (hydroxyl radical),4.723
C-H,O=C(O)c1nc(C2[CH]C2)co1 + [H] (hydrogen atom),4.742
O-H,[O]C(=O)c1nc(C2CC2)co1 + [H] (hydrogen atom),4.794
C-C,O=C(O)c1n[c]co1 + [CH]1CC1,5.270
C-H,O=C(O)c1nc(C2CC2)[c]o1 + [H] (hydrogen atom),5.277

C#CCCS(=O)(=O)C=C

bond,radicals formed,enthalpy of homolysis (eV)
C-S,C#CC[CH2] + C=C[S](=O)=O,3.122
C-S,C#CCC[S](=O)=O + [CH]=C (vinyl radical),3.461
C-C,C#C[CH2] + [CH2]S(=O)(=O)C=C,3.506
C-H,C#C[CH]CS(=O)(=O)C=C + [H] (hydrogen atom),3.824
C-H,C#CC[CH]S(=O)(=O)C=C + [H] (hydrogen atom),4.377
C-H,[CH]=CS(=O)(=O)CCC#C + [H] (hydrogen atom),4.818
C-H,C#CCCS(=O)(=O)[C]=C + [H] (hydrogen atom),4.830
C-C,[C]#C + [CH2]CS(=O)(=O)C=C,5.362
C-H,[C]#CCCS(=O)(=O)C=C + [H] (hydrogen atom),5.797

CC(=O)NCSCBr

bond,radicals formed,enthalpy of homolysis (eV)
C-Br,[CH2]SCNC(C)=O + [Br] (bromine atom),2.745
C-S,[CH2]NC(C)=O + [S]CBr,3.045
C-S,CC(=O)NC[S] + [CH2]Br,3.233
C-C,[CH3] (methyl radical) + O=[C]NCSCBr,3.893
C-N,CC([NH])=O + [CH2]SCBr,3.920
C-H,CC(=O)N[CH]SCBr + [H] (hydrogen atom),3.954
C-H,CC(=O)NCS[CH]Br + [H] (hydrogen atom),4.124
C-N,C[C]=O (acetyl radical) + [NH]CSCBr,4.202
C-H,[CH2]C(=O)NCSCBr + [H] (hydrogen atom),4.304
N-H,CC(=O)[N]CSCBr + [H] (hydrogen atom),4.682